# Bonds broken and formed (computed, gas phase, 298.15 K, bond dissociation enthalpies in kcal/mol, machine-learned potential, ±0.5 kcal/mol)

CSc1nc(S(C)(=O)=O)c[nH]1 + Cl → CSc1nc(S(C)(=O)=O)c(Cl)[nH]1 + [H][H]: ΔH 20.9 kcal/mol
  broken: C-H in CSc1nc(S(C)(=O)=O)c[nH]1 122.8, Cl-H in Cl 103.0
  formed: C-Cl in CSc1nc(S(C)(=O)=O)c(Cl)[nH]1 100.8, H-H in [H][H] 104.1

C1=CCC=CC1 + Br → BrC1C=CCC=C1 + [H][H]: ΔH 10.6 kcal/mol
  broken: C-H in C1=CCC=CC1 75.6, Br-H in Br 87.2
  formed: C-Br in BrC1C=CCC=C1 48.1, H-H in [H][H] 104.1